Calculated forces (kJ/mol/Å, ±0.9) and positions (Å), distorted molecules. Atoms in the order of the SMILES, hydrogens last

## CC/C=C/CF

Energy above the relaxed shape: 35.0 kJ/mol

C1: force (-0.6, -0.1, -1.3); at (-1.786, 1.061, 0.095)
C2: force (1.6, -1.1, 1.6); at (-0.394, 1.373, 0.616)
C3: force (2.7, -2.1, -0.3); at (0.638, 0.322, 0.340)
C4: force (-12.8, -0.6, -7.6); at (0.444, -0.811, -0.337)
C5: force (-501.2, -163.1, -255.4); at (1.536, -1.784, -0.600)
F6: force (-4.8, -12.2, 4.3); at (1.206, -3.030, -0.068)
H7: force (-0.1, 0.1, 1.1); at (-1.786, 0.946, -0.989)
H8: force (-0.3, 0.7, 0.0); at (-2.171, 0.138, 0.529)
H9: force (0.1, -0.7, 0.0); at (-2.476, 1.864, 0.346)
H10: force (-0.1, -0.3, -0.7); at (-0.431, 1.538, 1.696)
H11: force (0.0, 0.7, 0.3); at (-0.043, 2.317, 0.190)
H12: force (0.0, 0.8, -0.3); at (1.632, 0.521, 0.730)
H13: force (0.0, 1.2, 0.5); at (-0.531, -1.059, -0.739)
H14: force (-9.1, -1.3, -4.3); at (1.692, -1.936, -1.668)
H15: force (524.6, 178.0, 262.1); at (2.358, -1.501, -0.195)

## COC/C(C)=C\c1ccncc1

Energy above the relaxed shape: 887.6 kJ/mol

C1: force (-48.9, -487.8, 626.0); at (-0.972, -1.633, 2.471)
O2: force (141.8, -482.5, -518.8); at (0.047, -1.444, 1.708)
C3: force (199.1, 451.4, 117.3); at (0.423, -0.231, 1.448)
C4: force (487.4, -899.0, 2551.2); at (1.463, 0.020, 0.301)
C5: force (275.5, -205.0, -655.1); at (2.740, -0.530, 0.962)
C6: force (-430.4, 804.7, -2471.3); at (1.148, 0.266, -0.729)
C7: force (231.1, -1499.9, 1310.9); at (-0.196, 0.838, -1.426)
C8: force (-220.3, 1495.4, -1436.7); at (-0.133, 1.659, -2.242)
C9: force (-32.0, -1133.6, 865.2); at (-1.408, 2.148, -2.960)
N10: force (146.3, 225.4, -132.3); at (-2.541, 1.390, -2.612)
C11: force (131.4, 129.0, -108.9); at (-2.463, 0.336, -1.742)
C12: force (-22.3, -67.2, 188.1); at (-1.304, -0.034, -1.155)
H13: force (-125.3, 40.1, -55.8); at (-0.544, -1.510, 3.533)
H14: force (84.2, 159.6, -59.5); at (-1.266, -2.767, 2.545)
H15: force (-179.3, 213.9, -95.2); at (-1.914, -1.232, 2.401)
H16: force (-173.7, 123.3, -5.5); at (-0.376, 0.396, 1.217)
H17: force (37.3, 146.8, -71.8); at (0.820, 0.022, 2.465)
H18: force (69.5, 164.9, 223.6); at (3.146, 0.068, 1.674)
H19: force (-150.9, -33.5, 241.3); at (3.555, -0.412, -0.002)
H20: force (-129.8, 203.8, -32.7); at (2.916, -1.659, 1.214)
H21: force (-178.6, -39.7, 92.7); at (2.059, 0.405, -1.485)
H22: force (98.9, -70.1, 98.6); at (0.620, 2.314, -2.677)
H23: force (-83.1, 627.3, -486.8); at (-1.562, 2.881, -3.511)
H24: force (-163.6, -76.3, 8.4); at (-3.339, -0.184, -1.556)
H25: force (35.4, 209.2, -193.0); at (-1.302, -0.928, -0.367)

## COC[C@H](N)CC(C)(C)C

Energy above the relaxed shape: 337.3 kJ/mol

C1: force (1.0, 0.1, 1.1); at (3.425, 1.007, 2.524)
O2: force (-8.7, -2.2, -2.6); at (2.418, 0.159, 2.025)
C3: force (2.5, 10.3, -9.8); at (1.635, 0.799, 1.042)
C4: force (-30.1, -55.0, -13.3); at (0.573, -0.179, 0.561)
N5: force (1.8, 0.4, 3.5); at (1.142, -1.431, 0.069)
C6: force (231.4, 180.4, -112.4); at (-0.296, 0.505, -0.488)
C7: force (-610.8, -476.8, 891.1); at (-1.325, -0.046, -1.334)
C8: force (144.6, -23.9, -263.2); at (-1.221, -1.330, -1.985)
C9: force (33.3, 29.2, -46.1); at (-2.333, -0.827, 0.187)
C10: force (22.1, 187.3, -238.7); at (-2.436, 0.810, -1.685)
H11: force (0.0, 0.2, -0.7); at (2.994, 1.896, 2.995)
H12: force (-0.7, -0.3, 0.0); at (4.101, 1.328, 1.726)
H13: force (-1.1, 0.0, -1.5); at (3.986, 0.447, 3.266)
H14: force (-0.1, 2.4, 0.3); at (1.164, 1.696, 1.463)
H15: force (-1.5, 0.2, 0.9); at (2.270, 1.110, 0.200)
H16: force (-3.0, -1.2, -4.0); at (-0.040, -0.428, 1.429)
H17: force (3.1, 1.7, -1.4); at (1.654, -1.255, -0.789)
H18: force (-1.4, 0.6, -1.6); at (1.820, -1.761, 0.745)
H19: force (160.6, 92.8, 29.1); at (0.327, 0.750, -1.357)
H20: force (-12.1, -13.1, -16.1); at (-0.613, 1.462, -0.063)
H21: force (-5.1, 43.4, 22.7); at (-2.140, -1.779, -2.365)
H22: force (1.3, 40.4, 27.2); at (-0.616, -2.107, -1.525)
H23: force (49.4, -119.0, -133.2); at (-0.674, -0.922, -2.838)
H24: force (8.0, 11.0, -33.9); at (-3.281, -1.237, -0.164)
H25: force (22.2, 1.0, -17.2); at (-1.773, -1.633, 0.658)
H26: force (14.0, 20.8, -13.7); at (-2.555, -0.071, 0.944)
H27: force (38.8, -29.5, 17.1); at (-2.749, 1.593, -0.992)
H28: force (-93.8, 127.3, -94.3); at (-1.897, 1.282, -2.509)
H29: force (34.0, -28.2, 10.5); at (-3.332, 0.340, -2.094)

## CC#C/C=N\C(=O)CSC

Energy above the relaxed shape: 122.2 kJ/mol

C1: force (66.1, 8.0, -77.4); at (1.931, 2.319, -0.747)
C2: force (73.0, 170.0, -204.0); at (1.448, 1.487, 0.330)
C3: force (-70.6, -124.8, 275.4); at (1.009, 0.763, 1.154)
C4: force (-467.6, -352.7, -174.8); at (0.552, 0.078, 2.304)
N5: force (555.3, 266.8, 284.5); at (-0.619, -0.694, 2.229)
C6: force (-242.7, 228.0, -124.2); at (-1.433, -0.681, 1.181)
O7: force (34.0, 57.4, 46.4); at (-2.167, 0.245, 0.857)
C8: force (14.8, -398.2, 16.7); at (-1.545, -1.884, 0.428)
S9: force (149.5, -168.3, 14.0); at (-0.148, -1.999, -0.645)
C10: force (-288.9, 275.5, -101.9); at (-0.510, -0.764, -1.764)
H11: force (30.7, -5.9, 30.4); at (1.941, 1.737, -1.680)
H12: force (26.0, 3.0, 59.4); at (1.255, 3.142, -1.011)
H13: force (-93.3, -4.2, -34.8); at (2.970, 2.663, -0.518)
H14: force (24.4, 33.1, 45.2); at (1.141, -0.101, 3.174)
H15: force (-27.8, 104.7, -73.4); at (-1.402, -2.797, 1.097)
H16: force (-1.0, 34.0, 13.2); at (-2.474, -2.006, -0.125)
H17: force (12.3, -74.3, -18.1); at (-0.599, 0.247, -1.293)
H18: force (46.3, -17.8, 82.8); at (-1.486, -0.902, -2.308)
H19: force (159.6, -34.4, -59.5); at (0.110, -0.633, -2.603)